## Computed tautomers (gas phase, 298.15 K, machine-learned potential, ±2 kJ/mol)

tautomer A,tautomer B,ΔH (A to B) (kJ/mol),ΔG (A to B) (kJ/mol)
COC(O)=C1C=C(C(C)(C)C)N=N1,COC(=O)c1cc(C(C)(C)C)n[nH]1,-133.1,-134.1
COC(=O)c1cc(C(C)(C)C)[nH]n1,COC(=O)c1cc(C(C)(C)C)n[nH]1,-10.5,-10.3
COC(=O)C1C=C(C(C)(C)C)N=N1,COC(=O)c1cc(C(C)(C)C)n[nH]1,-128.6,-127.2
C=C(O)C1C=C(C(=O)OC)N=N1,COC(=O)c1cc(C(C)=O)n[nH]1,-194.7,-196.4
COC(=O)C1=CC(=C(C)O)N=N1,COC(=O)c1cc(C(C)=O)n[nH]1,-101.9,-103.8
C=C(O)C1=CC(=C(O)OC)N=N1,COC(=O)c1cc(C(C)=O)n[nH]1,-174.2,-178.9
C=C(O)C1=CC(C(=O)OC)N=N1,COC(=O)c1cc(C(C)=O)n[nH]1,-183.3,-184.9
COC(O)=C1C=C(CN)N=N1,COC(=O)c1cc(CN)[nH]n1,-129.5,-130.0
COC(=O)c1cc(CN)n[nH]1,COC(=O)c1cc(CN)[nH]n1,3.7,4.5
COC(=O)C1C=C(CN)N=N1,COC(=O)c1cc(CN)[nH]n1,-127.1,-125.8